# Conformers of CCCC(=O)C(F)(F)c1onnc1NC(=O)C[C@@H](C)C(F)(F)F, computed (isolated molecules, atoms numbered as in the SMILES, hydrogens last, ±0.4 kJ/mol)

conformer: shape | relative energy (kJ/mol)
- 1: C1-C2-C3-C4 -180°; C2-C3-C4-O5 5°; C3-C4-C6-F7 25°; C4-C6-C9-O10 151°; N12-C13-N14-C15 147° | 0.00
- 2: C1-C2-C3-C4 -179°; C2-C3-C4-O5 3°; C3-C4-C6-F7 86°; C4-C6-C9-O10 91°; N12-C13-N14-C15 -131° | 13.15
- 3: C1-C2-C3-C4 -179°; C2-C3-C4-O5 0°; C3-C4-C6-F7 -155°; C4-C6-C9-O10 93°; N12-C13-N14-C15 -133° | 20.28
- 4: C1-C2-C3-C4 72°; C2-C3-C4-O5 5°; C3-C4-C6-F7 145°; C4-C6-C9-O10 65°; N12-C13-N14-C15 5° | 22.47
- 5: C1-C2-C3-C4 -180°; C2-C3-C4-O5 -5°; C3-C4-C6-F7 49°; C4-C6-C9-O10 -47°; N12-C13-N14-C15 -13° | 25.86